Electron affinities of radicals (calculated, gas phase, 298.15 K, machine-learned potential, ±2 kJ/mol)

{"radical": "[C]#Cc1ccc2cc(SC)oc2c1", "anion": "[C-]#Cc1ccc2cc(SC)oc2c1", "electron_affinity_kj_per_mol": 310.1}